Proton affinities of NNc1cncn1CO (calculated, gas phase, 298.15 K, machine-learned potential, ±0.02 eV)

ion formed,atom,proton affinity (eV)
NNc1c[nH+]cn1CO,N,10.090
[NH3+]Nc1cncn1CO,N,9.238
N[NH2+]c1cncn1CO,N,8.971